Bond strengths (computed, isolated molecules, 298.15 K, some bonds left out, from a machine-learned potential, ±0.5 kcal/mol)

NC=Cc1ccncc1:

{"bond": "C-N", "radicals_formed": "[NH2] (amino radical) + [CH]=Cc1ccncc1", "bond_dissociation_enthalpy_kcal_per_mol": 103.4}
{"bond": "C-C", "radicals_formed": "[CH]=CN + [c]1ccncc1", "bond_dissociation_enthalpy_kcal_per_mol": 118.4}
{"bond": "N-H", "radicals_formed": "[NH]C=Cc1ccncc1 + [H] (hydrogen atom)", "bond_dissociation_enthalpy_kcal_per_mol": 84.6}
{"bond": "C-H", "radicals_formed": "N[C]=Cc1ccncc1 + [H] (hydrogen atom)", "bond_dissociation_enthalpy_kcal_per_mol": 106.7}
{"bond": "C-H", "radicals_formed": "NC=[C]c1ccncc1 + [H] (hydrogen atom)", "bond_dissociation_enthalpy_kcal_per_mol": 107.8}
{"bond": "C-H", "radicals_formed": "NC=Cc1[c]cncc1 + [H] (hydrogen atom)", "bond_dissociation_enthalpy_kcal_per_mol": 109.8}
{"bond": "C-H", "radicals_formed": "NC=Cc1c[c]ncc1 + [H] (hydrogen atom)", "bond_dissociation_enthalpy_kcal_per_mol": 107.1}

C#CCCB[SiH3]:

{"bond": "C-C", "radicals_formed": "C#C[CH2] + [CH2]B[SiH3]", "bond_dissociation_enthalpy_kcal_per_mol": 69.3}
{"bond": "B-Si", "radicals_formed": "[BH]CCC#C + [SiH3]", "bond_dissociation_enthalpy_kcal_per_mol": 86.1}
{"bond": "C-H", "radicals_formed": "[C]#CCCB[SiH3] + [H] (hydrogen atom)", "bond_dissociation_enthalpy_kcal_per_mol": 133.2}
{"bond": "C-H", "radicals_formed": "C#C[CH]CB[SiH3] + [H] (hydrogen atom)", "bond_dissociation_enthalpy_kcal_per_mol": 84.3}
{"bond": "C-H", "radicals_formed": "C#CC[CH]B[SiH3] + [H] (hydrogen atom)", "bond_dissociation_enthalpy_kcal_per_mol": 90.3}
{"bond": "B-H", "radicals_formed": "C#CCC[B][SiH3] + [H] (hydrogen atom)", "bond_dissociation_enthalpy_kcal_per_mol": 100.5}
{"bond": "Si-H", "radicals_formed": "C#CCCB[SiH2] + [H] (hydrogen atom)", "bond_dissociation_enthalpy_kcal_per_mol": 80.9}

OCc1ccccc1O:

{"bond": "C-O", "radicals_formed": "[OH] (hydroxyl radical) + [CH2]c1ccccc1O", "bond_dissociation_enthalpy_kcal_per_mol": 84.7}
{"bond": "C-C", "radicals_formed": "[CH2]O + Oc1[c]cccc1", "bond_dissociation_enthalpy_kcal_per_mol": 103.1}
{"bond": "C-O", "radicals_formed": "OCc1[c]cccc1 + [OH] (hydroxyl radical)", "bond_dissociation_enthalpy_kcal_per_mol": 114.9}
{"bond": "O-H", "radicals_formed": "[O]Cc1ccccc1O + [H] (hydrogen atom)", "bond_dissociation_enthalpy_kcal_per_mol": 106.2}
{"bond": "C-H", "radicals_formed": "O[CH]c1ccccc1O + [H] (hydrogen atom)", "bond_dissociation_enthalpy_kcal_per_mol": 84.4}
{"bond": "C-H", "radicals_formed": "OCc1[c]cccc1O + [H] (hydrogen atom)", "bond_dissociation_enthalpy_kcal_per_mol": 112.4}
{"bond": "C-H", "radicals_formed": "OCc1c[c]ccc1O + [H] (hydrogen atom)", "bond_dissociation_enthalpy_kcal_per_mol": 113.7}
{"bond": "C-H", "radicals_formed": "OCc1cc[c]cc1O + [H] (hydrogen atom)", "bond_dissociation_enthalpy_kcal_per_mol": 112.7}
{"bond": "C-H", "radicals_formed": "OCc1ccc[c]c1O + [H] (hydrogen atom)", "bond_dissociation_enthalpy_kcal_per_mol": 114.7}
{"bond": "O-H", "radicals_formed": "[O]c1ccccc1CO + [H] (hydrogen atom)", "bond_dissociation_enthalpy_kcal_per_mol": 87.9}